# Reaction energies (computed, gas phase, 298.15 K, ±4 kJ/mol)

| reaction | type | reaction enthalpy (kJ/mol) | Gibbs energy of reaction (kJ/mol) |
| --- | --- | --- | --- |
| C=CC(C(=C)C)S(=O)C=CCc1ccccc1 + O = C=CC(SC=CCc1ccccc1)C(=C)C + OO | reverse of the oxidation of the sulfur atom with hydrogen peroxide | 214 | 207 |
| C=CC(SC=CCc1ccccc1)C(C)(C)Cl = C=CC(SC=CCc1ccccc1)C(=C)C + Cl | reverse of the addition of hydrogen chloride to the C=C bond | 69 | 22 |
| C=C(C)C(SC=CCc1ccccc1)C(Br)CBr = C=CC(SC=CCc1ccccc1)C(=C)C + BrBr | reverse of the addition of bromine to the C=C bond | 121 | 69 |
| C=CC(SC=CCc1ccccc1)C(C)CCl = C=CC(SC=CCc1ccccc1)C(=C)C + Cl | reverse of the addition of hydrogen chloride to the C=C bond | 53 | 6 |
| C=CC(SC=CF)c1ccnc([N+](=O)[O-])c1 + O = C=CC(SC=CF)c1ccncc1 + O[N+](=O)[O-] | reverse of the nitration of the aromatic ring with nitric acid | 118 | 111 |
| C=CC(SC(Br)C(F)Br)c1ccncc1 = C=CC(SC=CF)c1ccncc1 + BrBr | reverse of the addition of bromine to the C=C bond | 104 | 52 |
| C=CC(SCC(F)Cl)c1ccncc1 = C=CC(SC=CF)c1ccncc1 + Cl | reverse of the addition of hydrogen chloride to the C=C bond | 73 | 25 |
| CCC(SC=CF)c1ccncc1 = C=CC(SC=CF)c1ccncc1 + [H][H] | reverse of the hydrogenation of the C=C bond | 129 | 93 |
| C=CC(SC(Br)C(Br)N(C)C)C(C)=O = C=CC(SC=CN(C)C)C(C)=O + BrBr | reverse of the addition of bromine to the C=C bond | 105 | 52 |
| C=CC(SC=CN(C)CCl)C(C)=O + Cl = C=CC(SC=CN(C)C)C(C)=O + ClCl | reverse of the chlorination of a saturated carbon | 134 | 130 |
| C=CC(SCC(O)N(C)C)C(C)=O = C=CC(SC=CN(C)C)C(C)=O + O | reverse of the addition of water to the C=C bond | 41 | -13 |
| C=CC(SC1CC=CCC1N(C)C)C(C)=O = C=CC(SC=CN(C)C)C(C)=O + C=CC=C | reverse of the Diels-Alder reaction with 1,3-butadiene | 136 | 70 |
| CN(C)C=CSC(c1ccc(F)cc1)C1CC=CCC1 = C=CC(SC=CN(C)C)c1ccc(F)cc1 + C=CC=C | reverse of the Diels-Alder reaction with 1,3-butadiene | 171 | 107 |
| C=CCSC=CN(C)C + Cc1ccc(F)cc1 = C=CC(SC=CN(C)C)c1ccc(F)cc1 + C | reverse of the exchange of groups with methane | -16 | -2 |
| CC(Cl)C(SC=CN(C)C)c1ccc(F)cc1 = C=CC(SC=CN(C)C)c1ccc(F)cc1 + Cl | reverse of the addition of hydrogen chloride to the C=C bond | 71 | 23 |
| CC(O)C(SC=CN(C)C)c1ccc(F)cc1 = C=CC(SC=CN(C)C)c1ccc(F)cc1 + O | reverse of the addition of water to the C=C bond | 57 | 7 |
| COC(=O)C(CCBr)SC=CO = C=CC(SC=CO)C(=O)OC + Br | reverse of the addition of hydrogen bromide to the C=C bond | 67 | 21 |
| C=CC(SC(Br)CO)C(=O)OC = C=CC(SC=CO)C(=O)OC + Br | reverse of the addition of hydrogen bromide to the C=C bond | 42 | -6 |
| C=CC(SC1CC=CCC1O)C(=O)OC = C=CC(SC=CO)C(=O)OC + C=CC=C | reverse of the Diels-Alder reaction with 1,3-butadiene | 152 | 88 |
| CCC(SC=CO)C(=O)OC = C=CC(SC=CO)C(=O)OC + [H][H] | reverse of the hydrogenation of the C=C bond | 131 | 94 |
| C=CC(SC(Br)CO)c1ccc(C#N)cc1 = C=CC(SC=CO)c1ccc(C#N)cc1 + Br | reverse of the addition of hydrogen bromide to the C=C bond | 41 | -6 |
| C=CC(SC(O)CO)c1ccc(C#N)cc1 = C=CC(SC=CO)c1ccc(C#N)cc1 + O | reverse of the addition of water to the C=C bond | 19 | -29 |
| N#Cc1ccc(C(SC=CO)C(Br)CBr)cc1 = C=CC(SC=CO)c1ccc(C#N)cc1 + BrBr | reverse of the addition of bromine to the C=C bond | 103 | 53 |
| C=CC(SCC(O)Br)c1ccc(C#N)cc1 = C=CC(SC=CO)c1ccc(C#N)cc1 + Br | reverse of the addition of hydrogen bromide to the C=C bond | 62 | 13 |